## Reaction thermochemistry, calculated (gas phase, 298.15 K, machine-learned potential, ±0.03 eV)

reaction: type | heat of reaction (eV) | Gibbs energy of reaction (eV)
CCc1ccnc(C(F)(F)F)n1 + ClCl → CCc1nc(C(F)(F)F)ncc1Cl + Cl: chlorination of the aromatic ring | -1.183 | -1.155
CCc1ccnc(C(F)(F)F)n1 + O[N+](=O)[O-] → CCc1nc(C(F)(F)F)ncc1[N+](=O)[O-] + O: nitration of the aromatic ring with nitric acid | -0.994 | -0.922
CCc1ccnc(C(F)(F)F)n1 + ClCl → FC(F)(F)c1nccc(CCCl)n1 + Cl: chlorination of a saturated carbon | -1.230 | -1.191
CCc1ccnc(C(F)(F)F)n1 + C → CCc1ccnc(C)n1 + FC(F)F: exchange of groups with methane | -0.028 | -0.136
CCc1ccnc(C(F)(F)F)n1 + ClCl → CCc1cc(Cl)nc(C(F)(F)F)n1 + Cl: chlorination of the aromatic ring | -1.299 | -1.274
CCc1ccnc(C(F)(F)F)n1 + O[N+](=O)[O-] → CCc1cc([N+](=O)[O-])nc(C(F)(F)F)n1 + O: nitration of the aromatic ring with nitric acid | -1.089 | -1.027
CCc1ccnc(C(F)(F)F)n1 + ClCl → CC(Cl)c1ccnc(C(F)(F)F)n1 + Cl: chlorination of a saturated carbon | -1.246 | -1.202
CCc1ccnc(C2CC2)n1 + ClCl → CCc1cc(Cl)nc(C2CC2)n1 + Cl: chlorination of the aromatic ring | -1.370 | -1.347
CCc1ccnc(C2CC2)n1 + O[N+](=O)[O-] → CCc1cc([N+](=O)[O-])nc(C2CC2)n1 + O: nitration of the aromatic ring with nitric acid | -1.228 | -1.168
CCc1ccnc(C2CC2)n1 + [H][H] → CCCc1nccc(CC)n1: opening of the three-membered ring with hydrogen | -1.476 | -1.153
CCc1ccnc(C2CC2)n1 + ClCl → CCc1ccnc(C2CC2Cl)n1 + Cl: chlorination of a saturated carbon | -1.220 | -1.195
CCc1ccnc(C2CC2)n1 + [H][H] → CCc1ccnc(C(C)C)n1: opening of the three-membered ring with hydrogen | -1.535 | -1.195
CCc1ccnc(C2CC2)n1 + O[N+](=O)[O-] → CCc1nc(C2CC2)ncc1[N+](=O)[O-] + O: nitration of the aromatic ring with nitric acid | -1.103 | -1.024
CCc1ccnc(C2CC2)n1 + ClCl → CC(Cl)c1ccnc(C2CC2)n1 + Cl: chlorination of a saturated carbon | -1.276 | -1.236